Distorted molecules: calculated positions (Å), displacements from the relaxed shape (Å), forces (eV/Å, ±0.009) and work on the way back, half of force times distance (eV); atoms in the order of the SMILES, hydrogens last

# Br[C@H](CCC1CCC1)Cc1ccccc1

atom x y z dx dy dz Fx Fy Fz work
Br1 -2.053 2.803 1.728 0.001 -0.006 0.000 -0.051 0.286 0.091 0.001
C2 -1.597 1.131 0.838 0.000 0.010 0.006 0.788 0.026 0.245 -0.001
C3 -0.167 1.193 0.311 0.020 -0.004 0.030 -1.082 0.620 -2.231 0.046
C4 0.897 1.287 1.341 -0.002 -0.006 -0.002 0.494 -0.501 0.035 -0.001
C5 2.270 1.302 0.685 -0.015 0.012 -0.053 1.172 -1.867 2.404 0.084
C6 2.825 0.018 0.003 0.039 0.000 -0.011 -0.494 0.461 -0.506 0.007
C7 4.220 0.270 0.603 0.033 -0.021 -0.004 -1.138 1.222 0.353 0.032
C8 3.516 1.199 1.689 0.008 0.023 0.014 -1.009 -2.233 -2.323 0.046
C9 -2.636 0.848 -0.206 0.022 0.002 0.022 -0.551 0.185 -0.930 0.016
C10 -2.480 -0.530 -0.817 0.005 -0.003 0.012 -0.186 -0.002 0.030 0.000
C11 -2.820 -1.694 -0.119 -0.005 -0.031 -0.030 -0.836 2.575 2.959 0.082
C12 -2.617 -2.921 -0.617 0.011 0.013 0.000 -0.608 -2.983 0.243 0.023
C13 -2.136 -3.077 -1.895 -0.029 0.010 0.003 0.395 0.511 -0.533 0.004
C14 -1.812 -1.966 -2.656 -0.033 -0.003 -0.010 -0.222 -0.052 1.083 0.002
C15 -1.989 -0.705 -2.092 -0.022 -0.013 0.019 0.590 1.261 -1.628 0.030
H16 -1.646 0.414 1.647 0.012 0.034 0.019 -0.091 -0.265 0.110 0.004
H17 -0.031 0.291 -0.332 -0.004 0.000 -0.021 0.014 0.410 0.504 0.005
H18 -0.108 2.069 -0.424 0.013 0.024 -0.017 -0.034 -0.971 0.932 0.020
H19 0.764 0.429 2.037 -0.044 -0.011 0.011 0.448 0.434 -0.298 0.014
H20 0.767 2.195 1.910 0.011 0.000 -0.030 -0.025 0.308 0.336 0.005
H21 2.424 2.126 0.057 0.016 -0.028 -0.023 -0.042 1.319 -0.915 0.008
H22 2.683 -0.029 -1.088 -0.005 0.005 -0.020 0.295 -0.122 0.338 0.004
H23 2.366 -0.853 0.447 0.027 0.021 -0.008 -0.152 -0.354 0.140 0.006
H24 4.819 0.886 -0.045 0.026 -0.001 0.028 0.297 0.148 -0.329 0.001
H25 4.785 -0.574 0.931 0.015 -0.011 -0.016 0.326 -0.503 0.284 -0.003
H26 4.005 2.068 1.957 -0.003 -0.024 -0.023 0.952 1.758 0.647 0.030
H27 3.265 0.586 2.534 0.011 -0.008 -0.029 -0.253 -0.081 0.569 0.009
H28 -3.625 0.960 0.234 0.020 0.029 0.007 -0.074 -0.175 0.126 0.003
H29 -2.598 1.629 -0.995 -0.009 0.020 0.010 0.177 -0.485 0.354 0.004
H30 -3.243 -1.539 0.920 -0.014 0.012 0.014 0.503 -0.408 -1.274 0.015
H31 -2.897 -3.852 -0.058 -0.004 -0.047 -0.024 0.302 1.167 -0.386 0.023
H32 -1.997 -4.050 -2.278 -0.033 0.026 0.034 0.149 -0.901 -0.438 0.022
H33 -1.381 -2.082 -3.616 -0.001 -0.010 0.028 0.170 0.000 -0.797 0.011
H34 -1.733 0.180 -2.730 -0.022 -0.002 -0.033 -0.225 -0.788 0.808 0.010

Sum of the work: 0.563 eV. Energy above the relaxed shape: 0.567 eV

# COC(=O)CO/C=C/CC(=O)O

atom x y z dx dy dz Fx Fy Fz work
C1 2.622 -0.086 -0.998 0.002 0.044 0.031 -1.309 -2.512 -1.809 0.085
O2 1.739 -1.041 -0.152 -0.122 -0.076 -0.012 3.308 4.737 -0.085 0.381
C3 1.821 -0.377 1.085 0.091 0.104 -0.004 -8.678 -14.816 -2.862 1.160
O4 2.286 0.516 1.489 0.010 0.009 -0.019 5.797 10.327 3.452 -0.043
C5 0.886 -1.455 2.022 0.060 -0.116 0.062 -6.426 9.774 -6.468 0.960
O6 -0.155 -2.080 1.292 -0.013 -0.003 0.039 0.855 -3.716 0.704 -0.014
C7 -1.165 -1.567 0.578 -0.094 -0.223 -0.015 7.374 13.212 6.503 1.868
C8 -1.254 -0.070 0.675 -0.053 -0.053 0.096 -1.549 -4.925 -3.919 0.017
C9 -2.168 0.615 -0.334 0.073 -0.032 -0.073 -6.783 -2.568 4.128 0.357
C10 -1.751 1.474 -1.355 -0.117 -0.032 -0.014 8.186 0.065 0.385 0.483
O11 -0.535 1.632 -1.518 -0.075 -0.040 0.024 0.056 0.022 0.236 0.000
O12 -2.527 2.046 -2.120 0.063 -0.054 -0.034 -5.887 2.371 -3.109 0.197
H13 3.588 0.090 -0.604 -0.024 0.040 0.018 0.712 -0.217 0.812 0.006
H14 2.162 0.836 -1.242 0.063 0.023 -0.072 -0.972 0.831 0.511 0.039
H15 2.702 -0.587 -1.966 0.025 0.091 -0.006 0.153 -0.213 0.328 0.009
H16 0.476 -0.742 2.759 0.109 -0.063 0.060 -0.538 0.077 -0.344 0.042
H17 1.438 -1.921 2.578 -0.008 0.148 0.101 5.799 -6.918 4.935 0.286
H18 -1.773 -2.078 0.096 -0.041 -0.087 0.064 -5.053 -5.160 -4.153 -0.195
H19 -0.633 0.656 1.124 -0.106 0.027 0.001 1.041 -0.155 0.876 0.057
H20 -2.965 -0.178 -0.922 -0.073 -0.095 -0.177 1.951 1.952 1.935 0.335
H21 -2.904 1.290 0.492 -0.009 -0.003 0.164 1.375 -1.549 -2.733 0.228
H22 -2.155 2.653 -2.781 -0.027 0.021 -0.034 0.587 -0.618 0.675 0.026

Sum of the work: 6.283 eV. Energy above the relaxed shape: 6.351 eV